Bond lengths and angles (calculated, gas phase, atoms numbered as in the SMILES, hydrogens last)

COc1ccc([C@H]2C[N@]2S(C)(=O)=O)cc1

| bond | length (Å) |
| --- | --- |
| C1-O2 | 1.414 |
| O2-C3 | 1.358 |
| C3:C4 | 1.398 |
| C4:C5 | 1.381 |
| C5:C6 | 1.399 |
| C6-C7 | 1.482 |
| C7-C8 | 1.483 |
| C8-N9 | 1.471 |
| N9-S10 | 1.666 |
| S10-C11 | 1.757 |
| S10=O12 | 1.434 |
| S10=O13 | 1.426 |
| C6:C14 | 1.387 |
| C14:C15 | 1.395 |
| C15:C3 | 1.390 |
| N9-C7 | 1.480 |

| angle | value (degrees) |
| --- | --- |
| C1-O2-C3 | 116.9 |
| O2-C3-C4 | 115.7 |
| O2-C3-C15 | 124.5 |
| C4-C3-C15 | 119.8 |
| C3-C4-C5 | 120.2 |
| C4-C5-C6 | 120.6 |
| C5-C6-C7 | 121.6 |
| C5-C6-C14 | 118.7 |
| C7-C6-C14 | 119.8 |
| C6-C7-C8 | 122.8 |
| C6-C7-N9 | 116.4 |
| C8-C7-N9 | 59.5 |
| C7-C8-N9 | 60.1 |
| C8-N9-S10 | 114.4 |

COc1ccc([C@H]2C[N@@]2S(C)(=O)=O)cc1

| bond | length (Å) |
| --- | --- |
| C1-O2 | 1.415 |
| O2-C3 | 1.358 |
| C3:C4 | 1.395 |
| C4:C5 | 1.383 |
| C5:C6 | 1.396 |
| C6-C7 | 1.490 |
| C7-C8 | 1.479 |
| C8-N9 | 1.471 |
| N9-S10 | 1.664 |
| S10-C11 | 1.760 |
| S10=O12 | 1.427 |
| S10=O13 | 1.432 |
| C6:C14 | 1.390 |
| C14:C15 | 1.392 |
| C15:C3 | 1.393 |
| N9-C7 | 1.489 |

| angle | value (degrees) |
| --- | --- |
| C1-O2-C3 | 117.0 |
| O2-C3-C4 | 115.7 |
| O2-C3-C15 | 124.4 |
| C4-C3-C15 | 119.9 |
| C3-C4-C5 | 120.0 |
| C4-C5-C6 | 120.9 |
| C5-C6-C7 | 121.5 |
| C5-C6-C14 | 118.6 |
| C7-C6-C14 | 119.8 |
| C6-C7-C8 | 121.7 |
| C6-C7-N9 | 123.0 |
| C8-C7-N9 | 59.4 |
| C7-C8-N9 | 60.6 |
| C8-N9-S10 | 117.7 |

CO/C(CC(C)C)=N/C[S@](C)=O

| bond | length (Å) |
| --- | --- |
| C1-O2 | 1.427 |
| O2-C3 | 1.344 |
| C3-C4 | 1.501 |
| C4-C5 | 1.534 |
| C5-C6 | 1.522 |
| C5-C7 | 1.523 |
| C3=N8 | 1.274 |
| N8-C9 | 1.437 |
| C9-S10 | 1.825 |
| S10-C11 | 1.794 |
| S10=O12 | 1.482 |

| angle | value (degrees) |
| --- | --- |
| C1-O2-C3 | 116.2 |
| O2-C3-C4 | 110.1 |
| O2-C3-N8 | 119.6 |
| C4-C3-N8 | 130.2 |
| C3-C4-C5 | 112.6 |
| C4-C5-C6 | 109.6 |
| C4-C5-C7 | 111.3 |
| C6-C5-C7 | 110.8 |
| C3-N8-C9 | 119.0 |
| N8-C9-S10 | 110.8 |
| C9-S10-C11 | 95.9 |
| C9-S10-O12 | 106.5 |
| C11-S10-O12 | 107.0 |